Conformers (calculated, gas phase, atoms numbered as in the SMILES, hydrogens last, ±0.1 kcal/mol)

**CSCC(=O)SCc1ccncc1**

conformer: shape, relative energy (kcal/mol)
- 1: C1-S2-C3-C4 62°; S2-C3-C4-O5 -93°; C3-C4-S6-C7 -167°; C4-S6-C7-C8 71°; S6-C7-C8-C9 61°, 0.00
- 2: C1-S2-C3-C4 -71°; S2-C3-C4-O5 82°; C3-C4-S6-C7 179°; C4-S6-C7-C8 84°; S6-C7-C8-C9 77°, 0.33
- 3: C1-S2-C3-C4 63°; S2-C3-C4-O5 69°; C3-C4-S6-C7 170°; C4-S6-C7-C8 -82°; S6-C7-C8-C9 96°, 0.81
- 4: C1-S2-C3-C4 69°; S2-C3-C4-O5 -85°; C3-C4-S6-C7 -177°; C4-S6-C7-C8 -174°; S6-C7-C8-C9 89°, 1.28
- 5: C1-S2-C3-C4 69°; S2-C3-C4-O5 -85°; C3-C4-S6-C7 -177°; C4-S6-C7-C8 178°; S6-C7-C8-C9 97°, 1.28

**CSCSC(=O)CC1CCC1**

- 1: C1-S2-C3-S4 -65°; S2-C3-S4-C5 102°; C3-S4-C5-O6 4°; S4-C5-C7-C8 93°; C5-C7-C8-C9 64°, 0.00
- 2: C1-S2-C3-S4 -66°; S2-C3-S4-C5 103°; C3-S4-C5-O6 2°; S4-C5-C7-C8 -128°; C5-C7-C8-C9 69°, 0.21
- 3: C1-S2-C3-S4 66°; S2-C3-S4-C5 -105°; C3-S4-C5-O6 1°; S4-C5-C7-C8 97°; C5-C7-C8-C9 67°, 0.46
- 4: C1-S2-C3-S4 -66°; S2-C3-S4-C5 103°; C3-S4-C5-O6 -1°; S4-C5-C7-C8 -105°; C5-C7-C8-C9 -173°, 0.51
- 5: C1-S2-C3-S4 66°; S2-C3-S4-C5 -103°; C3-S4-C5-O6 -1°; S4-C5-C7-C8 177°; C5-C7-C8-C9 -174°, 0.63

**CSCSC(=O)CCC#N**

- 1: C1-S2-C3-S4 -66°; S2-C3-S4-C5 105°; C3-S4-C5-O6 2°; S4-C5-C7-C8 140°; C5-C7-C8-C9 -63°, 0.00
- 2: C1-S2-C3-S4 -66°; S2-C3-S4-C5 104°; C3-S4-C5-O6 3°; S4-C5-C7-C8 -167°; C5-C7-C8-C9 -178°, 0.55
- 3: C1-S2-C3-S4 66°; S2-C3-S4-C5 -105°; C3-S4-C5-O6 2°; S4-C5-C7-C8 -165°; C5-C7-C8-C9 -177°, 0.59

19
CSCSC(=O)CCC#N conformer 1, 0.00 kcal/mol
C 0.016 0.080 -2.579
S 1.482 1.115 -2.717
C 2.219 0.810 -1.110
S 1.250 1.434 0.285
C 0.584 -0.077 0.901
O 0.821 -1.171 0.447
C -0.348 0.122 2.082
C -1.558 -0.806 1.966
C -2.351 -0.489 0.777
N -2.943 -0.207 -0.175
H 0.291 -0.957 -2.405
H -0.637 0.434 -1.784
H -0.510 0.165 -3.527
H 2.364 -0.255 -0.935
H 3.178 1.321 -1.097
H -0.655 1.164 2.154
H 0.211 -0.131 2.984
H -1.223 -1.838 1.888
H -2.192 -0.714 2.845

19
CSCSC(=O)CCC#N conformer 2, 0.55 kcal/mol
C -2.864 0.453 -0.886
S -2.414 1.682 -2.118
C -0.661 1.327 -2.263
S 0.316 1.682 -0.781
C 0.559 0.036 -0.173
O 0.172 -0.961 -0.734
C 1.295 0.006 1.149
C 1.762 -1.409 1.476
C 2.439 -1.452 2.771
N 2.969 -1.460 3.798
H -2.632 -0.550 -1.236
H -3.935 0.548 -0.729
H -2.349 0.650 0.053
H -0.489 0.279 -2.504
H -0.276 1.956 -3.061
H 2.134 0.701 1.116
H 0.614 0.373 1.919
H 2.445 -1.771 0.709
H 0.914 -2.091 1.494

19
CSCSC(=O)CCC#N conformer 3, 0.59 kcal/mol
C -1.116 -1.159 2.530
S -1.405 -2.785 1.819
C -1.341 -2.362 0.076
S 0.276 -1.801 -0.512
C -0.037 -0.066 -0.671
O -1.084 0.466 -0.389
C 1.152 0.694 -1.221
C 0.987 2.194 -0.996
C 2.098 2.937 -1.588
N 2.987 3.500 -2.066
H -0.130 -0.793 2.248
H -1.152 -1.283 3.610
H -1.881 -0.455 2.214
H -1.589 -3.264 -0.476
H -2.052 -1.574 -0.164
H 2.068 0.322 -0.763
H 1.222 0.473 -2.288
H 0.943 2.418 0.069
H 0.053 2.539 -1.433

**CSCSC(=O)CCO**

- 1: C1-S2-C3-S4 66°; S2-C3-S4-C5 -103°; C3-S4-C5-O6 -5°; S4-C5-C7-C8 161°; C5-C7-C8-O9 67°; hydrogen bond O9-H···O6 2.13 Å, 0.00
- 2: C1-S2-C3-S4 -65°; S2-C3-S4-C5 103°; C3-S4-C5-O6 3°; S4-C5-C7-C8 132°; C5-C7-C8-O9 -65°, 1.46
- 3: C1-S2-C3-S4 174°; S2-C3-S4-C5 -91°; C3-S4-C5-O6 -3°; S4-C5-C7-C8 -173°; C5-C7-C8-O9 -65°; hydrogen bond O9-H···O6 2.18 Å, 2.13
- 4: C1-S2-C3-S4 66°; S2-C3-S4-C5 -105°; C3-S4-C5-O6 0°; S4-C5-C7-C8 -175°; C5-C7-C8-O9 179°, 2.60
- 5: C1-S2-C3-S4 66°; S2-C3-S4-C5 -103°; C3-S4-C5-O6 -2°; S4-C5-C7-C8 -111°; C5-C7-C8-O9 -178°, 2.63

19
CSCSC(=O)CCO conformer 1, 0.00 kcal/mol
C -2.018 1.900 0.614
S -3.286 1.008 -0.296
C -2.243 -0.102 -1.247
S -1.340 -1.322 -0.266
C 0.274 -0.594 -0.262
O 0.559 0.407 -0.884
C 1.258 -1.335 0.612
C 2.697 -0.991 0.259
O 3.009 0.353 0.555
H -2.536 2.623 1.239
H -1.458 1.219 1.252
H -1.344 2.416 -0.064
H -1.502 0.450 -1.822
H -2.897 -0.649 -1.920
H 1.057 -1.046 1.646
H 1.074 -2.408 0.533
H 2.882 -1.214 -0.795
H 3.370 -1.604 0.855
H 2.442 0.889 -0.009

19
CSCSC(=O)CCO conformer 2, 1.46 kcal/mol
C 0.611 1.196 2.167
S -1.057 1.703 2.610
C -1.995 0.516 1.641
S -1.796 0.696 -0.145
C -0.698 -0.653 -0.467
O -0.314 -1.431 0.373
C -0.280 -0.746 -1.919
C 1.221 -0.909 -2.019
O 1.799 0.291 -1.525
H 0.774 1.304 1.095
H 1.286 1.862 2.699
H 0.795 0.168 2.468
H -1.707 -0.506 1.886
H -3.044 0.672 1.878
H -0.602 0.137 -2.469
H -0.774 -1.621 -2.345
H 1.504 -1.078 -3.060
H 1.530 -1.767 -1.420
H 2.746 0.166 -1.448

19
CSCSC(=O)CCO conformer 3, 2.13 kcal/mol
C 3.122 -1.423 -1.958
S 1.811 -1.962 -0.846
C 1.896 -0.589 0.321
S 0.555 -0.708 1.507
C -0.666 0.262 0.653
O -0.448 0.817 -0.398
C -1.987 0.337 1.382
C -3.050 1.029 0.545
O -2.736 2.385 0.305
H 2.871 -0.468 -2.413
H 3.206 -2.178 -2.736
H 4.073 -1.350 -1.434
H 2.828 -0.611 0.883
H 1.788 0.359 -0.204
H -2.295 -0.676 1.651
H -1.827 0.886 2.313
H -3.188 0.487 -0.394
H -3.995 1.019 1.083
H -1.957 2.383 -0.259

19
CSCSC(=O)CCO conformer 4, 2.60 kcal/mol
C -0.873 2.836 -0.106
S -0.547 3.153 1.633
C -0.448 1.460 2.225
S 0.952 0.510 1.588
C 0.111 -0.522 0.407
O -1.079 -0.474 0.206
C 1.045 -1.459 -0.316
C 0.335 -2.238 -1.401
O 1.317 -3.064 -2.009
H -0.044 2.288 -0.551
H -1.797 2.277 -0.232
H -0.959 3.805 -0.590
H -0.344 1.511 3.306
H -1.346 0.903 1.966
H 1.486 -2.143 0.411
H 1.869 -0.884 -0.743
H -0.107 -1.550 -2.124
H -0.470 -2.833 -0.967
H 0.896 -3.574 -2.702